**Effects of one substituent, computed (gas phase, 298.15 K, from a machine-learned potential, ±0.5 kcal/mol)**

Bond dissociation enthalpy

| substituent | molecule | product | bond dissociation enthalpy (kcal/mol) |
| --- | --- | --- | --- |
| isopropyl | CC(C)C1CCCCC1=O | CC(C)C1C[CH]CCC1=O + [H] | 99.1 |
| ethyl | CCC1CCCCC1=O | CCC1C[CH]CCC1=O + [H] | 99.2 |
| amino | NC1CCCCC1=O | NC1C[CH]CCC1=O + [H] | 99.3 |
| vinyl | C=CC1CCCCC1=O | C=CC1C[CH]CCC1=O + [H] | 99.3 |
| tert-butyl | CC(C)(C)C1CCCCC1=O | CC(C)(C)C1C[CH]CCC1=O + [H] | 99.3 |
| methyl | CC1CCCCC1=O | CC1C[CH]CCC1=O + [H] | 99.3 |
| acetyl | CC(=O)C1CCCCC1=O | CC(=O)C1C[CH]CCC1=O + [H] | 99.4 |
| aminomethyl | NCC1CCCCC1=O | NCC1C[CH]CCC1=O + [H] | 99.4 |
| formyl | O=CC1CCCCC1=O | O=CC1C[CH]CCC1=O + [H] | 99.4 |
| H | cyclohexanone (O=C1CCCCC1) | O=C1CC[CH]CC1 + [H] | 99.5 |
| acetoxy | CC(=O)OC1CCCCC1=O | CC(=O)OC1C[CH]CCC1=O + [H] | 99.5 |
| methoxy | COC1CCCCC1=O | COC1C[CH]CCC1=O + [H] | 99.6 |
| carboxy | O=C(O)C1CCCCC1=O | O=C(O)C1C[CH]CCC1=O + [H] | 99.6 |
| nitro | O=C1CCCCC1[N+](=O)[O-] | O=C1CC[CH]CC1[N+](=O)[O-] + [H] | 99.7 |
| dimethylamino | CN(C)C1CCCCC1=O | CN(C)C1C[CH]CCC1=O + [H] | 99.7 |
| ethynyl | C#CC1CCCCC1=O | C#CC1C[CH]CCC1=O + [H] | 99.8 |
| fluoro | O=C1CCCCC1F | O=C1CC[CH]CC1F + [H] | 99.8 |
| chloro | O=C1CCCCC1Cl | O=C1CC[CH]CC1Cl + [H] | 99.9 |
| cyano | N#CC1CCCCC1=O | N#CC1C[CH]CCC1=O + [H] | 99.9 |
| bromo | O=C1CCCCC1Br | O=C1CC[CH]CC1Br + [H] | 99.9 |

| substituent | molecule | product | bond dissociation enthalpy (kcal/mol) |
| --- | --- | --- | --- |
| carbamoyl | NC(=O)c1ccc2cc([N+](=O)[O-])oc2c1 | NC(=O)c1[c]cc2cc([N+](=O)[O-])oc2c1 + [H] | 111.7 |
| dimethylamino | CN(C)c1ccc2cc([N+](=O)[O-])oc2c1 | CN(C)c1[c]cc2cc([N+](=O)[O-])oc2c1 + [H] | 111.8 |
| tert-butyl | CC(C)(C)c1ccc2cc([N+](=O)[O-])oc2c1 | CC(C)(C)c1[c]cc2cc([N+](=O)[O-])oc2c1 + [H] | 112.1 |
| isopropyl | CC(C)c1ccc2cc([N+](=O)[O-])oc2c1 | CC(C)c1[c]cc2cc([N+](=O)[O-])oc2c1 + [H] | 112.8 |
| cyclopropyl | O=[N+]([O-])c1cc2ccc(C3CC3)cc2o1 | O=[N+]([O-])c1cc2c[c]c(C3CC3)cc2o1 + [H] | 112.8 |
| acetyl | CC(=O)c1ccc2cc([N+](=O)[O-])oc2c1 | CC(=O)c1[c]cc2cc([N+](=O)[O-])oc2c1 + [H] | 112.9 |
| phenyl | O=[N+]([O-])c1cc2ccc(-c3ccccc3)cc2o1 | O=[N+]([O-])c1cc2c[c]c(-c3ccccc3)cc2o1 + [H] | 113.3 |
| aminomethyl | NCc1ccc2cc([N+](=O)[O-])oc2c1 | NCc1[c]cc2cc([N+](=O)[O-])oc2c1 + [H] | 113.3 |
| methyl | Cc1ccc2cc([N+](=O)[O-])oc2c1 | Cc1[c]cc2cc([N+](=O)[O-])oc2c1 + [H] | 113.4 |
| methylthio | CSc1ccc2cc([N+](=O)[O-])oc2c1 | CSc1[c]cc2cc([N+](=O)[O-])oc2c1 + [H] | 113.6 |
| mercapto | O=[N+]([O-])c1cc2ccc(S)cc2o1 | O=[N+]([O-])c1cc2c[c]c(S)cc2o1 + [H] | 113.7 |
| acetamido | CC(=O)Nc1ccc2cc([N+](=O)[O-])oc2c1 | CC(=O)Nc1[c]cc2cc([N+](=O)[O-])oc2c1 + [H] | 113.7 |
| amino | Nc1ccc2cc([N+](=O)[O-])oc2c1 | Nc1[c]cc2cc([N+](=O)[O-])oc2c1 + [H] | 114.0 |
| acetoxy | CC(=O)Oc1ccc2cc([N+](=O)[O-])oc2c1 | CC(=O)Oc1[c]cc2cc([N+](=O)[O-])oc2c1 + [H] | 114.4 |
| formyl | O=Cc1ccc2cc([N+](=O)[O-])oc2c1 | O=Cc1[c]cc2cc([N+](=O)[O-])oc2c1 + [H] | 114.4 |
| methoxycarbonyl | COC(=O)c1ccc2cc([N+](=O)[O-])oc2c1 | COC(=O)c1[c]cc2cc([N+](=O)[O-])oc2c1 + [H] | 114.7 |
| bromo | O=[N+]([O-])c1cc2ccc(Br)cc2o1 | O=[N+]([O-])c1cc2c[c]c(Br)cc2o1 + [H] | 114.8 |
| carboxy | O=C(O)c1ccc2cc([N+](=O)[O-])oc2c1 | O=C(O)c1[c]cc2cc([N+](=O)[O-])oc2c1 + [H] | 114.8 |
| cyano | N#Cc1ccc2cc([N+](=O)[O-])oc2c1 | N#Cc1[c]cc2cc([N+](=O)[O-])oc2c1 + [H] | 115.4 |
| nitro | O=[N+]([O-])c1ccc2cc([N+](=O)[O-])oc2c1 | O=[N+]([O-])c1[c]cc2cc([N+](=O)[O-])oc2c1 + [H] | 116.2 |

Deprotonation enthalpy

| substituent | molecule | product | deprotonation enthalpy (kcal/mol) |
| --- | --- | --- | --- |
| nitro | COCC(=O)C[N+](=O)[O-] | COCC(=O)[CH-][N+](=O)[O-] | 329.5 |
| cyano | COCC(=O)CC#N | COCC(=O)[CH-]C#N | 335.9 |
| formyl | COCC(=O)CC=O | COCC(=O)[CH-]C=O | 336.4 |
| carbamoyl | COCC(=O)CC(N)=O | COCC(=O)[CH-]C(N)=O | 337.2 |
| methylsulfonyl | COCC(=O)CS(C)(=O)=O | COCC(=O)[CH-]S(C)(=O)=O | 338.4 |
| acetyl | COCC(=O)CC(C)=O | COCC(=O)[CH-]C(C)=O | 339.2 |
| methoxycarbonyl | COCC(=O)CC(=O)OC | COCC(=O)[CH-]C(=O)OC | 340.8 |
| trifluoromethyl | COCC(=O)CC(F)(F)F | COCC(=O)[CH-]C(F)(F)F | 345.6 |
| ethynyl | C#CCC(=O)COC | C#C[CH-]C(=O)COC | 348.1 |
| vinyl | C=CCC(=O)COC | C=C[CH-]C(=O)COC | 349.6 |
| acetamido | COCC(=O)CNC(C)=O | COCC(=O)[CH-]NC(C)=O | 350.3 |
| mercapto | COCC(=O)CS | COCC(=O)[CH-]S | 352.2 |
| chloro | COCC(=O)CCl | COCC(=O)[CH-]Cl | 353.0 |
| bromo | COCC(=O)CBr | COCC(=O)[CH-]Br | 354.4 |
| hydroxy | COCC(=O)CO | COCC(=O)[CH-]O | 357.6 |
| fluoro | COCC(=O)CF | COCC(=O)[CH-]F | 359.5 |
| tert-butyl | COCC(=O)CC(C)(C)C | COCC(=O)[CH-]C(C)(C)C | 360.1 |
| cyclopropyl | COCC(=O)CC1CC1 | COCC(=O)[CH-]C1CC1 | 361.2 |
| isopropyl | COCC(=O)CC(C)C | COCC(=O)[CH-]C(C)C | 362.0 |
| ethyl | CCCC(=O)COC | CC[CH-]C(=O)COC | 363.0 |